## Geometry, computed (isolated molecules, Å, at the energy minimum)

### CC(=O)Nc1cncc([N+](=O)[O-])c1, C7H7N3O3

Rotational constants (GHz): 1.523, 0.491, 0.372

20
CC(=O)Nc1cncc([N+](=O)[O-])c1
C 0.023 3.137 1.884
C -0.360 2.006 0.964
O -1.349 2.031 0.264
N 0.531 0.955 0.969
C 0.473 -0.215 0.207
C 1.514 -1.140 0.361
N 1.592 -2.297 -0.284
C 0.612 -2.601 -1.138
C -0.447 -1.733 -1.345
N -1.501 -2.109 -2.294
O -2.427 -1.328 -2.449
O -1.382 -3.181 -2.868
C -0.550 -0.520 -0.684
H 0.704 3.808 1.361
H 0.512 2.786 2.791
H -0.875 3.688 2.141
H 1.318 1.034 1.588
H 2.326 -0.922 1.047
H 0.667 -3.542 -1.663
H -1.380 0.143 -0.853

### C#CC[C@@H]1C(=O)N[C@@H]1NC(C)=O, C8H10N2O2

Rotational constants (GHz): 1.077, 0.806, 0.495

22
C#CC[C@@H]1C(=O)N[C@@H]1NC(C)=O
C 1.793 -0.821 2.612
C 1.155 0.127 2.228
C 0.380 1.245 1.689
C 0.797 1.600 0.268
C -0.189 2.548 -0.444
O -0.573 3.670 -0.254
N -0.475 1.596 -1.380
C 0.447 0.599 -0.868
N -0.178 -0.630 -0.449
C -0.828 -1.382 -1.379
C -1.322 -2.728 -0.918
O -1.008 -0.969 -2.513
H 2.365 -1.638 2.977
H -0.681 0.995 1.712
H 0.512 2.125 2.318
H 1.829 1.942 0.236
H -1.049 1.576 -2.207
H 1.263 0.394 -1.561
H 0.114 -1.047 0.420
H -1.168 -2.895 0.145
H -2.382 -2.806 -1.149
H -0.801 -3.498 -1.484

### CSCP(=O)(O)O, C2H7O3PS

Rotational constants (GHz): 3.343, 1.224, 1.130

14
CSCP(=O)(O)O
C 1.536 1.640 -0.100
S 1.500 0.068 -0.986
C -0.287 -0.217 -1.041
P -0.873 -0.783 0.559
O -0.810 0.222 1.617
O -2.322 -1.356 0.268
O -0.078 -2.130 0.810
H 2.585 1.893 0.030
H 1.054 2.413 -0.695
H 1.050 1.546 0.867
H -0.808 0.692 -1.338
H -0.469 -0.987 -1.789
H -2.948 -1.039 0.925
H 0.869 -1.963 0.874

### COC(=O)C[C@@H](C)CC(=O)O, C7H12O4

Rotational constants (GHz): 2.093, 0.513, 0.453

23
COC(=O)C[C@@H](C)CC(=O)O
C -3.982 -0.197 0.044
O -2.833 0.633 -0.160
C -1.675 -0.039 -0.271
O -1.598 -1.239 -0.198
C -0.525 0.906 -0.506
C 0.839 0.231 -0.542
C 1.890 1.223 -1.026
C 1.199 -0.325 0.830
C 2.406 -1.219 0.808
O 2.948 -1.661 -0.171
O 2.828 -1.508 2.058
H -4.109 -0.879 -0.792
H -3.874 -0.773 0.959
H -4.823 0.483 0.116
H -0.721 1.414 -1.452
H -0.562 1.683 0.262
H 0.793 -0.607 -1.239
H 1.649 1.587 -2.025
H 1.939 2.086 -0.359
H 2.873 0.760 -1.064
H 1.380 0.478 1.547
H 0.381 -0.929 1.228
H 3.577 -2.109 1.955

### Nc1cc(Cl)ccn1, C5H5ClN2

Rotational constants (GHz): 3.695, 1.204, 0.909

13
Nc1cc(Cl)ccn1
N -1.876 0.286 -1.373
C -0.832 0.084 -0.496
C 0.483 0.401 -0.871
C 1.473 0.225 0.071
Cl 3.109 0.595 -0.334
C 1.165 -0.245 1.344
C -0.167 -0.522 1.600
N -1.156 -0.372 0.713
H -1.657 0.245 -2.352
H -2.719 -0.195 -1.111
H 0.712 0.776 -1.857
H 1.928 -0.385 2.092
H -0.463 -0.893 2.572

### O=S(=O)(Nc1ccnc(F)n1)[C@@H]1CCCC[C@H]2CCC[C@@H]21, C14H20FN3O2S

Rotational constants (GHz): 0.578, 0.169, 0.150

41
O=S(=O)(Nc1ccnc(F)n1)[C@@H]1CCCC[C@H]2CCC[C@@H]21
O -2.222 -1.237 1.156
S -1.215 -0.253 1.384
O -1.551 1.091 1.722
N -0.307 -0.780 2.669
C 0.304 -2.020 2.770
C -0.164 -3.177 2.142
C 0.579 -4.320 2.363
N 1.675 -4.356 3.135
C 1.983 -3.198 3.670
F 3.051 -3.193 4.445
N 1.392 -2.026 3.543
C -0.078 -0.257 -0.000
C 1.261 0.357 0.432
C 2.186 0.758 -0.723
C 1.954 2.179 -1.236
C 0.661 2.418 -2.010
C -0.608 1.954 -1.300
C -1.889 2.379 -2.057
C -2.441 1.097 -2.683
C -2.136 0.056 -1.614
C -0.689 0.406 -1.243
H 0.187 -0.042 3.152
H -1.059 -3.178 1.544
H 0.288 -5.258 1.911
H 0.053 -1.323 -0.207
H 1.777 -0.358 1.073
H 1.067 1.244 1.040
H 2.119 0.033 -1.539
H 3.211 0.701 -0.353
H 1.977 2.851 -0.374
H 2.795 2.464 -1.870
H 0.583 3.487 -2.217
H 0.715 1.918 -2.983
H -0.627 2.368 -0.291
H -2.619 2.774 -1.350
H -1.686 3.159 -2.790
H -3.500 1.164 -2.926
H -1.902 0.857 -3.603
H -2.245 -0.976 -1.946
H -2.808 0.203 -0.769
H -0.073 0.034 -2.069